# Electron affinities of radicals (calculated, gas phase, 298.15 K, ±0.02 eV)

radical	anion	electron affinity (eV)
N#C[C]1COC(CN)C1	N#C[C-]1COC(CN)C1	1.601
N#CC1COC(C[NH])C1	N#CC1COC(C[NH-])C1	1.430
N#C[C]1COC(CO)C1	N#C[C-]1COC(CO)C1	1.749
N#CC1COC(C[O])C1	N#CC1COC(C[O-])C1	2.583
N#C[C]1COC(Cl)C1	N#C[C-]1COC(Cl)C1	1.911